Proton affinities of CS(=O)(=O)N1CCN=N1 (computed, isolated molecules, 298.15 K, ±2 kJ/mol)

ion formed              atom  proton affinity (kJ/mol)
CS(=O)(=[OH+])N1CCN=N1  O     795.2